Tautomeric equilibria (calculated, isolated molecules, 298.15 K, ±0.4 kcal/mol):

tautomer A	tautomer B	ΔH (A to B) (kcal/mol)	ΔG (A to B) (kcal/mol)	B at equilibrium (%)
CCC1CCC(C=O)C1	CCC1CCC(=CO)C1	7.0	7.0	<1